# Computed geometry (gas phase, Å, at the energy minimum)

## N#CC(O)(O)CS, C3H5NO2S

Rotational constants (GHz): 4.432, 1.322, 1.266

12
C3H5NO2S
N -2.478 1.404 -0.914
C -1.588 0.719 -0.641
C -0.436 -0.124 -0.227
O -0.782 -0.895 0.889
O -0.114 -0.907 -1.327
C 0.712 0.784 0.214
S 2.229 -0.154 0.497
H -1.440 -1.538 0.607
H 0.773 -1.256 -1.154
H 0.423 1.333 1.105
H 0.935 1.488 -0.584
H 1.765 -0.856 1.536

## N#CC(O)(O)Cc1ccc(Cl)cc1, C9H8ClNO2

Rotational constants (GHz): 2.372, 0.298, 0.287

21
C9H8ClNO2
N -0.727 -1.944 -4.110
C -0.410 -1.660 -3.036
C 0.028 -1.239 -1.679
O 1.426 -1.236 -1.606
O -0.536 -2.166 -0.802
C -0.438 0.197 -1.411
C -0.200 0.592 0.019
C -1.225 0.481 0.959
C -1.013 0.807 2.295
C 0.242 1.250 2.687
Cl 0.520 1.661 4.344
C 1.279 1.371 1.770
C 1.053 1.040 0.442
H 1.726 -2.145 -1.705
H -0.412 -1.820 0.090
H 0.097 0.852 -2.096
H -1.500 0.248 -1.647
H -2.204 0.145 0.644
H -1.808 0.726 3.020
H 2.247 1.720 2.098
H 1.857 1.122 -0.274

## N#CCC(O)(O)C#N, C4H4N2O2

Rotational constants (GHz): 4.572, 1.328, 1.277

12
C4H4N2O2
N -2.448 1.617 -0.200
C -1.758 0.771 0.180
C -0.806 -0.232 0.648
C 0.492 -0.115 -0.164
O 0.180 -0.530 -1.456
O 1.033 1.165 -0.130
C 1.516 -1.004 0.445
N 2.275 -1.739 0.911
H -1.220 -1.230 0.528
H -0.589 -0.057 1.699
H 0.965 -0.423 -2.004
H 0.361 1.777 -0.456